# Calculated electron affinities of radicals (isolated molecules, 298.15 K, ±0.02 eV)

| radical | anion | electron affinity (eV) |
| --- | --- | --- |
| [CH2]C(=O)C(=C)C1CC1 | C=C(C([CH2-])=O)C1CC1 | 1.965 |